Calculated isomers (isolated molecules, 298.15 K, machine-learned potential, ±0.2 kcal/mol):

C10H13NS:

isomer: ΔH relative to the lowest isomer listed (kcal/mol)
C(=N/CC1CCC1)/c1cccs1: 5.0
C(=N\CC1CCC1)/c1cccs1: 0.0

C9H12N2Si:

Nc1ccc(/N=C\C=C/[SiH3])cc1: 4.3
Nc1ccc(/N=C/C=C\[SiH3])cc1: 0.0
Nc1ccc(/N=C\C=C\[SiH3])cc1: 2.2